Geometry and vibrations (calculated, gas phase, Å, at the energy minimum)

CCO[C@@H]1CCN[C@H](N(CS(N)(=O)=O)c2cnoc2B(O)O)CC1, C12H23BN4O6S:

Frequencies (harmonic, cm-1): 22, 32, 41, 55, 61, 75, 86, 92, 107, 134, 139, 146, 154, 172, 206, 216, 219, 249, 255, 259, 280, 306, 309, 314, 327, 364, 370, 388, 400, 418, 429, 454, 465, 486, 491, 514, 544, 560, 573, 592, 611, 628, 647, 650, 676, 729, 737, 810, 824, 831, 867, 890, 900, 902, 910, 922, 942, 944, 958, 960, 987, 1011, 1018, 1057, 1058, 1068, 1099, 1104, 1117, 1132, 1145, 1161, 1161, 1170, 1183, 1188, 1193, 1201, 1212, 1255, 1262, 1287, 1297, 1307, 1314, 1330, 1338, 1343, 1348, 1359, 1386, 1389, 1392, 1397, 1405, 1412, 1415, 1418, 1444, 1445, 1479, 1481, 1488, 1492, 1496, 1504, 1509, 1520, 1533, 1536, 1590, 1654, 2943, 2972, 2985, 2986, 3024, 3032, 3049, 3049, 3056, 3059, 3076, 3091, 3110, 3114, 3126, 3129, 3136, 3242, 3479, 3495, 3648, 3868, 3876
Zero-point energy: 1013 kJ/mol
Entropy at 298.15 K (vibrations below 60 cm^-1 counted as 60): 688.7 J/(mol K)
Rotational constants (GHz): 0.387, 0.143, 0.133

47
CCO[C@@H]1CCN[C@H](N(CS(N)(=O)=O)c2cnoc2B(O)O)CC1 C12H23BN4O6S
C -3.13 -3.38 -3.53
C -3.07 -2.63 -2.22
O -2.20 -1.53 -2.39
C -2.06 -0.71 -1.24
C -1.61 0.64 -1.76
C -1.30 1.67 -0.68
N -0.09 1.35 0.11
C -0.37 0.65 1.36
N 0.87 0.37 2.07
C 1.26 1.17 3.18
S 2.02 2.76 2.78
N 3.40 2.35 2.03
O 1.15 3.42 1.85
O 2.37 3.39 4.02
C 1.82 -0.45 1.44
C 2.40 -1.64 1.96
N 3.18 -2.22 1.09
O 3.11 -1.44 -0.05
C 2.31 -0.37 0.17
B 2.14 0.66 -1.00
O 2.65 1.93 -0.78
O 1.77 0.18 -2.22
C -1.20 -0.63 1.14
C -1.11 -1.32 -0.22
H -3.80 -4.24 -3.44
H -3.50 -2.73 -4.32
H -2.14 -3.74 -3.80
H -2.71 -3.29 -1.42
H -4.06 -2.27 -1.93
H -3.05 -0.60 -0.77
H -2.39 1.04 -2.41
H -0.72 0.48 -2.36
H -2.17 1.82 -0.02
H -1.11 2.63 -1.16
H 0.35 2.22 0.38
H -0.94 1.30 2.04
H 1.99 0.66 3.80
H 0.40 1.44 3.79
H 3.35 2.38 1.02
H 4.21 2.79 2.45
H 2.27 -2.08 2.94
H 2.53 2.54 -1.51
H 1.80 0.81 -2.94
H -2.25 -0.39 1.33
H -0.90 -1.33 1.93
H -1.39 -2.37 -0.08
H -0.10 -1.31 -0.62

O=C[C@@H]1C[C@@H](C2CC2)CC[C@@H]1C1CC1, C13H20O:

Frequencies (harmonic, cm-1): 50, 62, 79, 104, 132, 138, 149, 178, 223, 260, 292, 318, 387, 414, 429, 440, 465, 504, 578, 722, 759, 782, 797, 829, 833, 845, 858, 880, 884, 911, 930, 946, 975, 986, 997, 1013, 1030, 1037, 1048, 1050, 1073, 1075, 1089, 1108, 1136, 1142, 1152, 1173, 1191, 1202, 1205, 1223, 1224, 1235, 1238, 1258, 1280, 1304, 1308, 1330, 1349, 1371, 1381, 1386, 1406, 1425, 1437, 1441, 1473, 1473, 1486, 1496, 1503, 1518, 1519, 1778, 2888, 2975, 2986, 3003, 3007, 3022, 3041, 3064, 3071, 3091, 3135, 3138, 3139, 3141, 3145, 3187, 3222, 3225, 3236, 3238
Zero-point energy: 799 kJ/mol
Entropy at 298.15 K (vibrations below 60 cm^-1 counted as 60): 487.1 J/(mol K)
Rotational constants (GHz): 1.464, 0.380, 0.348

34
O=C[C@@H]1C[C@@H](C2CC2)CC[C@@H]1C1CC1 C13H20O
O 1.84 1.55 1.43
C 0.63 1.65 1.38
C -0.26 1.30 0.22
C -1.23 0.20 0.69
C -0.53 -1.15 0.84
C -1.49 -2.21 1.30
C -1.80 -2.34 2.76
C -0.97 -3.39 2.07
C 0.16 -1.53 -0.47
C 1.14 -0.46 -0.93
C 0.46 0.90 -1.07
C 1.40 1.97 -1.57
C 0.83 3.17 -2.27
C 1.59 2.12 -3.05
H 0.08 2.02 2.27
H -0.85 2.21 0.04
H -2.03 0.11 -0.05
H -1.70 0.48 1.63
H 0.25 -1.05 1.61
H -2.31 -2.40 0.62
H -1.28 -1.66 3.44
H -2.80 -2.60 3.06
H 0.09 -3.41 2.28
H -1.42 -4.35 1.90
H 0.67 -2.49 -0.35
H -0.61 -1.68 -1.24
H 1.96 -0.37 -0.22
H 1.57 -0.73 -1.90
H -0.33 0.80 -1.83
H 2.27 2.14 -0.95
H -0.24 3.20 -2.41
H 1.30 4.13 -2.12
H 2.57 2.38 -3.41
H 1.02 1.47 -3.69

CS[C@@H](c1ccc(/C(=C\NO)C(N)=O)c(F)c1)c1nnn[nH]1, C12H13FN6O2S:

Frequencies (harmonic, cm-1): 17, 33, 36, 56, 66, 81, 91, 93, 113, 131, 154, 166, 197, 206, 231, 246, 254, 273, 292, 297, 302, 366, 376, 382, 407, 463, 480, 507, 530, 560, 588, 604, 625, 637, 638, 688, 710, 725, 743, 744, 772, 776, 780, 793, 841, 858, 889, 961, 967, 980, 983, 986, 990, 1004, 1061, 1065, 1085, 1096, 1108, 1143, 1171, 1184, 1213, 1244, 1248, 1268, 1288, 1303, 1323, 1356, 1361, 1375, 1397, 1415, 1439, 1460, 1472, 1490, 1503, 1548, 1569, 1612, 1619, 1667, 1685, 1754, 3046, 3054, 3138, 3152, 3179, 3193, 3194, 3215, 3579, 3602, 3639, 3738, 3798
Zero-point energy: 680 kJ/mol
Entropy at 298.15 K (vibrations below 60 cm^-1 counted as 60): 635.6 J/(mol K)
Rotational constants (GHz): 0.487, 0.144, 0.122

35
CS[C@@H](c1ccc(/C(=C\NO)C(N)=O)c(F)c1)c1nnn[nH]1 C12H13FN6O2S
C 1.84 2.32 -1.81
S 0.70 1.85 -3.12
C -0.81 1.54 -2.15
C -0.57 0.55 -1.03
C -0.37 0.94 0.29
C -0.06 -0.01 1.26
C 0.04 -1.37 0.95
C 0.33 -2.38 1.99
C 1.33 -3.28 1.98
N 2.30 -3.52 1.05
O 2.62 -2.46 0.18
C -0.57 -2.51 3.18
N -1.70 -1.76 3.17
O -0.32 -3.25 4.13
C -0.18 -1.72 -0.38
F -0.08 -3.02 -0.73
C -0.48 -0.80 -1.36
C -1.46 2.82 -1.72
N -2.39 2.98 -0.80
N -2.70 4.30 -0.82
N -2.00 4.93 -1.70
N -1.21 4.01 -2.27
H 1.48 3.19 -1.26
H 2.01 1.50 -1.12
H 2.78 2.58 -2.30
H -1.48 1.07 -2.88
H -0.45 1.97 0.57
H 0.10 0.30 2.28
H 1.38 -3.97 2.82
H 3.16 -3.88 1.43
H 2.32 -2.78 -0.68
H -2.37 -1.93 3.90
H -2.01 -1.29 2.33
H -0.62 -1.15 -2.38
H -0.56 4.24 -3.00

O[C@@H]([C@@H]1S[C@@H]1C(F)F)[C@H]1CCCN1, C8H13F2NOS:

Frequencies (harmonic, cm-1): 32, 46, 71, 73, 110, 134, 192, 236, 242, 271, 301, 382, 390, 428, 539, 560, 595, 614, 646, 678, 711, 775, 801, 871, 904, 930, 935, 945, 995, 1010, 1033, 1056, 1071, 1088, 1109, 1126, 1134, 1153, 1170, 1212, 1218, 1234, 1262, 1280, 1298, 1316, 1327, 1345, 1349, 1364, 1379, 1380, 1399, 1448, 1457, 1481, 1492, 1508, 1529, 2980, 2991, 3022, 3068, 3074, 3102, 3117, 3127, 3132, 3161, 3168, 3533, 3713
Zero-point energy: 561 kJ/mol
Entropy at 298.15 K (vibrations below 60 cm^-1 counted as 60): 477.5 J/(mol K)
Rotational constants (GHz): 1.172, 0.413, 0.344

26
O[C@@H]([C@@H]1S[C@@H]1C(F)F)[C@H]1CCCN1 C8H13F2NOS
O -0.79 1.54 -1.36
C -0.92 0.52 -0.40
C -1.44 -0.70 -1.11
S -3.19 -0.77 -1.55
C -2.21 -1.78 -0.42
C -2.56 -1.69 1.03
F -1.50 -2.08 1.79
F -3.57 -2.55 1.30
C 0.43 0.27 0.28
C 1.56 -0.17 -0.68
C 2.70 0.83 -0.44
C 2.36 1.45 0.90
N 0.90 1.55 0.82
H -0.21 2.19 -0.94
H -1.64 0.82 0.37
H -0.79 -1.04 -1.91
H -2.02 -2.80 -0.74
H -2.86 -0.69 1.34
H 0.30 -0.49 1.06
H 1.87 -1.19 -0.46
H 1.23 -0.13 -1.72
H 2.69 1.60 -1.21
H 3.68 0.36 -0.45
H 2.80 2.43 1.05
H 2.68 0.79 1.72
H 0.49 1.74 1.72